Proton affinities, computed (isolated molecules, 298.15 K, ±0.6 kcal/mol)

O=C(O)C1COC(C(F)(F)F)C1:

| ion formed | atom | proton affinity (kcal/mol) |
| --- | --- | --- |
| OC(=[OH+])C1COC(C(F)(F)F)C1 | O | 194.0 |
| O=C(O)C1C[OH+]C(C(F)(F)F)C1 | O | 191.4 |
| O=C([OH2+])C1COC(C(F)(F)F)C1 | O | 176.9 |

O=C1C(c2ccc([N+](=O)[O-])cc2)CCC1C1CC1:

| ion formed | atom | proton affinity (kcal/mol) |
| --- | --- | --- |
| O=[N+]([O-])c1ccc(C2CCC(C3CC3)C2=[OH+])cc1 | O | 200.4 |